Vibrations of Cc1nc(Cl)c(NS(=O)(=O)[C@H]2CSC[C@H]2NN)c(C#N)n1, C10H13ClN6O2S2 (calculated, isolated molecules, harmonic)

Vibrational wavenumbers, cm⁻¹: 25, 26, 33, 40, 66, 72, 100, 113, 122, 146, 166, 187, 192, 213, 231, 253, 261, 287, 317, 342, 349, 375, 402, 420, 421, 437, 442, 494, 537, 548, 581, 608, 632, 638, 647, 654, 655, 717, 742, 750, 786, 818, 836, 875, 907, 917, 931, 942, 961, 998, 1035, 1039, 1068, 1070, 1072, 1149, 1166, 1184, 1202, 1212, 1217, 1258, 1266, 1286, 1305, 1328, 1334, 1341, 1369, 1369, 1389, 1410, 1442, 1471, 1482, 1489, 1493, 1509, 1511, 1574, 1608, 1667, 2290, 3058, 3074, 3078, 3084, 3101, 3133, 3143, 3146, 3174, 3400, 3480, 3513, 3578
Zero-point energy: 656.6 kJ/mol
Entropy at 298.15 K (vibrations below 60 cm^-1 counted as 60): 625.3 J/(mol K)
Rotational constants (GHz): 0.500, 0.160, 0.138